## Conformers (computed, isolated molecules, atoms numbered as in the SMILES, hydrogens last, from a machine-learned potential, ±0.004 eV)

### NC(=O)[C@@H]1CC[C@H](c2ccc(C(F)(F)F)cc2)C1

conformer  shape                                                                      ΔE (eV)
1          H19-N1-C2-O3 0°; N1-C2-C4-C5 -95°; C6-C7-C8-C9 117°; C10-C11-C12-F13 -2°   0.000
2          H19-N1-C2-O3 0°; N1-C2-C4-C5 -92°; C6-C7-C8-C9 -62°; C10-C11-C12-F13 34°   0.001
3          H19-N1-C2-O3 -2°; N1-C2-C4-C5 -91°; C6-C7-C8-C9 115°; C10-C11-C12-F13 36°  0.001

### OC[C@@]1(C(F)(F)F)C[C@@H](N[C@@H](O)[C@@H]2CCSC2)[C@@H]2CCC[C@H]21

conformer  shape                                                                                            ΔE (eV)
1          H23-O1-C2-C3 172°; O1-C2-C3-C4 180°; C2-C3-C4-F5 175°; C8-C9-N10-C11 -173°; C9-N10-C11-O12 66°   0.000
2          H23-O1-C2-C3 173°; O1-C2-C3-C4 -180°; C2-C3-C4-F5 175°; C8-C9-N10-C11 -69°; C9-N10-C11-O12 69°   0.032
3          H23-O1-C2-C3 173°; O1-C2-C3-C4 -180°; C2-C3-C4-F5 175°; C8-C9-N10-C11 -78°; C9-N10-C11-O12 79°   0.035
4          H23-O1-C2-C3 175°; O1-C2-C3-C4 -179°; C2-C3-C4-F5 -64°; C8-C9-N10-C11 -171°; C9-N10-C11-O12 60°  0.050
5          H23-O1-C2-C3 171°; O1-C2-C3-C4 -180°; C2-C3-C4-F5 175°; C8-C9-N10-C11 -172°; C9-N10-C11-O12 72°  0.051

### OC[C@@]1(C(F)(F)F)C[C@@H](N[C@@H](O)[C@H]2CCSC2)[C@@H]2CCC[C@H]21

conformer  shape                                                                                           ΔE (eV)
1          H23-O1-C2-C3 64°; O1-C2-C3-C4 -77°; C2-C3-C4-F5 -65°; C8-C9-N10-C11 -173°; C9-N10-C11-O12 73°   0.000
2          H23-O1-C2-C3 63°; O1-C2-C3-C4 -77°; C2-C3-C4-F5 176°; C8-C9-N10-C11 -77°; C9-N10-C11-O12 57°    0.004
3          H23-O1-C2-C3 175°; O1-C2-C3-C4 -179°; C2-C3-C4-F5 -64°; C8-C9-N10-C11 -69°; C9-N10-C11-O12 76°  0.016
4          H23-O1-C2-C3 -167°; O1-C2-C3-C4 57°; C2-C3-C4-F5 48°; C8-C9-N10-C11 -174°; C9-N10-C11-O12 70°   0.019
5          H23-O1-C2-C3 -65°; O1-C2-C3-C4 62°; C2-C3-C4-F5 51°; C8-C9-N10-C11 -170°; C9-N10-C11-O12 69°    0.033

### OC[C@@]1(C(F)(F)F)C[C@@H](N[C@H](O)[C@@H]2CCSC2)[C@@H]2CCC[C@@H]21

conformer  shape                                                                                          ΔE (eV)
1          H23-O1-C2-C3 66°; O1-C2-C3-C4 -76°; C2-C3-C4-F5 53°; C8-C9-N10-C11 -70°; C9-N10-C11-O12 -76°   0.000
2          H23-O1-C2-C3 -65°; O1-C2-C3-C4 67°; C2-C3-C4-F5 -69°; C8-C9-N10-C11 -72°; C9-N10-C11-O12 -75°  0.012
3          H23-O1-C2-C3 -65°; O1-C2-C3-C4 71°; C2-C3-C4-F5 54°; C8-C9-N10-C11 -175°; C9-N10-C11-O12 -90°  0.050
4          H23-O1-C2-C3 177°; O1-C2-C3-C4 177°; C2-C3-C4-F5 171°; C8-C9-N10-C11 -61°; C9-N10-C11-O12 71°  0.058
5          H23-O1-C2-C3 64°; O1-C2-C3-C4 -79°; C2-C3-C4-F5 -65°; C8-C9-N10-C11 43°; C9-N10-C11-O12 -90°   0.094

### OC[C@@]1(C(F)(F)F)C[C@@H](N[C@H](O)[C@H]2CCSC2)[C@@H]2CCC[C@H]21

conformer  shape                                                                                            ΔE (eV)
1          H23-O1-C2-C3 65°; O1-C2-C3-C4 -77°; C2-C3-C4-F5 55°; C8-C9-N10-C11 -71°; C9-N10-C11-O12 -77°     0.000
2          H23-O1-C2-C3 55°; O1-C2-C3-C4 51°; C2-C3-C4-F5 -73°; C8-C9-N10-C11 -179°; C9-N10-C11-O12 -91°    0.054
3          H23-O1-C2-C3 77°; O1-C2-C3-C4 178°; C2-C3-C4-F5 176°; C8-C9-N10-C11 -172°; C9-N10-C11-O12 -130°  0.063

### C=C(/C=C/C1CCC1)CC#N

conformer  shape                                                  ΔE (eV)
1          C1-C2-C3-C4 180°; C3-C4-C5-C6 128°; C1-C2-C9-C10 0°    0.000
2          C1-C2-C3-C4 180°; C3-C4-C5-C6 130°; C1-C2-C9-C10 114°  0.026
3          C1-C2-C3-C4 -179°; C3-C4-C5-C6 -131°; C1-C2-C9-C10 1°  0.046
4          C1-C2-C3-C4 180°; C3-C4-C5-C6 54°; C1-C2-C9-C10 0°     0.084
5          C1-C2-C3-C4 180°; C3-C4-C5-C6 50°; C1-C2-C9-C10 114°   0.115